Geometry and vibrations, computed (isolated molecules, Å, at the energy minimum):

CCOc1nnc(O[C@H](CN(C)C)NC)c([C@@H](N)C#N)n1, C12H21N7O2:

42
CCOc1nnc(O[C@H](CN(C)C)NC)c([C@@H](N)C#N)n1 C12H21N7O2
C -5.412 -1.236 -2.884
C -4.241 -0.600 -2.182
O -3.379 -1.672 -1.762
C -2.275 -1.323 -1.106
N -2.017 -0.054 -0.882
N -0.879 0.255 -0.221
C -0.100 -0.720 0.173
O 1.039 -0.494 0.831
C 1.424 0.917 1.093
C 2.081 1.442 -0.184
N 2.253 2.874 -0.297
C 3.270 3.450 0.562
C 1.007 3.611 -0.225
N 2.285 0.951 2.204
C 1.708 0.496 3.460
C -0.430 -2.078 -0.083
C 0.489 -3.191 0.371
N -0.226 -4.446 0.421
C 1.674 -3.195 -0.522
N 2.597 -3.241 -1.217
N -1.516 -2.380 -0.732
H -6.105 -0.462 -3.211
H -5.938 -1.913 -2.216
H -5.080 -1.796 -3.756
H -3.681 0.068 -2.835
H -4.546 -0.030 -1.305
H 0.501 1.446 1.322
H 3.057 0.959 -0.284
H 1.467 1.114 -1.023
H 2.989 3.470 1.622
H 3.464 4.471 0.234
H 4.194 2.881 0.466
H 0.263 3.138 -0.864
H 0.595 3.673 0.793
H 1.174 4.629 -0.576
H 3.160 0.488 2.000
H 2.440 0.619 4.255
H 1.382 -0.547 3.438
H 0.847 1.119 3.696
H 0.857 -2.931 1.365
H -0.807 -4.541 -0.403
H 0.416 -5.224 0.464

Vibrational wavenumbers, cm⁻¹: 15, 21, 29, 37, 61, 76, 80, 106, 111, 117, 127, 136, 168, 183, 201, 225, 242, 245, 254, 260, 263, 267, 292, 324, 350, 378, 382, 411, 426, 432, 449, 478, 494, 544, 577, 624, 632, 666, 712, 723, 785, 820, 821, 842, 846, 859, 872, 908, 918, 954, 1014, 1037, 1075, 1079, 1093, 1095, 1126, 1133, 1141, 1150, 1155, 1159, 1188, 1188, 1195, 1209, 1250, 1294, 1307, 1323, 1335, 1340, 1342, 1358, 1387, 1398, 1405, 1414, 1426, 1447, 1455, 1462, 1465, 1477, 1480, 1487, 1495, 1500, 1500, 1507, 1513, 1515, 1529, 1530, 1541, 1578, 1636, 1650, 2279, 2950, 2989, 3015, 3036, 3054, 3063, 3067, 3068, 3070, 3090, 3093, 3107, 3108, 3111, 3122, 3132, 3135, 3143, 3512, 3547, 3610
Zero-point energy: 9.511 eV
Entropy at 298.15 K (vibrations below 60 cm^-1 counted as 60): 665.5 J/(mol K)
Rotational constants (GHz): 0.375, 0.191, 0.146

CCOc1nnc(O[C@H](Cl)[C@@H](CN)C(N)=O)n1C#N, C9H13ClN6O3:

32
CCOc1nnc(O[C@H](Cl)[C@@H](CN)C(N)=O)n1C#N C9H13ClN6O3
C -2.316 3.158 -5.035
C -1.137 2.578 -4.304
O -1.651 1.950 -3.104
C -0.721 1.408 -2.347
N 0.558 1.361 -2.507
N 1.092 0.663 -1.400
C 0.103 0.337 -0.649
O 0.077 -0.310 0.512
C 1.317 -0.877 0.915
Cl 1.618 -2.366 -0.020
C 1.202 -1.162 2.399
C 0.162 -2.241 2.707
N -0.187 -2.223 4.132
C 2.609 -1.409 2.956
N 2.656 -2.137 4.090
O 3.591 -0.950 2.402
N -1.107 0.769 -1.174
C -2.338 0.608 -0.666
N -3.394 0.464 -0.214
H -1.972 3.637 -5.949
H -3.028 2.379 -5.299
H -2.822 3.901 -4.423
H -0.616 1.819 -4.885
H -0.415 3.336 -4.005
H 2.138 -0.207 0.690
H 0.863 -0.220 2.846
H -0.700 -2.086 2.055
H 0.579 -3.218 2.474
H -0.809 -2.993 4.341
H -0.695 -1.376 4.355
H 1.795 -2.355 4.572
H 3.550 -2.240 4.535

Vibrational wavenumbers, cm⁻¹: 22, 28, 42, 49, 62, 78, 84, 95, 110, 124, 158, 177, 194, 206, 234, 256, 280, 293, 328, 359, 368, 394, 414, 423, 478, 482, 495, 560, 599, 622, 657, 683, 710, 722, 743, 762, 792, 807, 818, 833, 910, 918, 976, 1012, 1051, 1064, 1076, 1088, 1113, 1133, 1147, 1152, 1188, 1213, 1273, 1306, 1308, 1309, 1335, 1346, 1356, 1388, 1406, 1415, 1437, 1446, 1490, 1495, 1509, 1520, 1528, 1614, 1625, 1661, 1686, 1760, 2315, 3021, 3039, 3057, 3071, 3111, 3118, 3140, 3149, 3166, 3488, 3502, 3586, 3693
Zero-point energy: 6.649 eV
Entropy at 298.15 K (vibrations below 60 cm^-1 counted as 60): 612.4 J/(mol K)
Rotational constants (GHz): 0.781, 0.155, 0.140

CCOc1nnc(Sc2ncns2)c(NO)n1, C7H8N6O2S2:

25
CCOc1nnc(Sc2ncns2)c(NO)n1 C7H8N6O2S2
C 4.075 2.832 -0.014
C 3.374 1.529 -0.296
O 2.120 1.578 0.414
C 1.325 0.525 0.309
N 1.716 -0.500 -0.439
N 0.879 -1.548 -0.513
C -0.260 -1.532 0.129
S -1.159 -3.058 0.103
C -2.642 -2.598 -0.710
N -3.459 -1.633 -0.350
C -4.527 -1.634 -1.197
N -4.600 -2.533 -2.151
S -3.239 -3.451 -2.065
C -0.633 -0.398 0.918
N -1.773 -0.355 1.628
O -2.070 0.871 2.226
N 0.184 0.640 0.997
H 5.035 2.847 -0.528
H 3.481 3.673 -0.364
H 4.251 2.951 1.053
H 3.941 0.669 0.055
H 3.172 1.389 -1.356
H -5.314 -0.906 -1.074
H -2.601 -0.762 1.198
H -1.278 1.404 2.030

Vibrational wavenumbers, cm⁻¹: 17, 33, 55, 86, 101, 118, 129, 172, 180, 223, 230, 252, 267, 270, 322, 369, 416, 441, 473, 477, 508, 535, 557, 622, 650, 670, 693, 734, 746, 785, 806, 819, 828, 884, 922, 926, 1048, 1068, 1077, 1086, 1139, 1154, 1186, 1187, 1200, 1303, 1306, 1322, 1352, 1379, 1397, 1426, 1452, 1495, 1498, 1507, 1513, 1533, 1545, 1579, 1632, 3054, 3072, 3117, 3136, 3145, 3236, 3411, 3586
Zero-point energy: 4.678 eV
Entropy at 298.15 K (vibrations below 60 cm^-1 counted as 60): 534.8 J/(mol K)
Rotational constants (GHz): 0.828, 0.192, 0.175

CCOc1nncc2c1C[C@H](B(O)O)C2, C9H13BN2O3:

28
CCOc1nncc2c1C[C@H](B(O)O)C2 C9H13BN2O3
C 4.009 0.571 1.374
C 2.799 0.709 2.268
O 1.627 0.142 1.655
C 0.993 0.885 0.733
N 1.416 2.109 0.468
N 0.782 2.856 -0.449
C -0.263 2.358 -1.094
C -0.752 1.073 -0.843
C -0.115 0.310 0.099
C -0.741 -1.046 0.238
C -2.114 -0.858 -0.455
B -2.689 -2.145 -1.159
O -4.017 -2.471 -1.187
O -1.825 -2.960 -1.823
C -1.887 0.305 -1.465
H 4.171 -0.473 1.112
H 3.880 1.154 0.465
H 4.893 0.938 1.895
H 2.917 0.132 3.182
H 2.606 1.750 2.516
H -0.714 3.021 -1.820
H -0.832 -1.364 1.275
H -0.133 -1.792 -0.280
H -2.812 -0.485 0.301
H -4.567 -1.865 -0.692
H -2.278 -3.688 -2.255
H -2.781 0.908 -1.619
H -1.573 -0.073 -2.442

Vibrational wavenumbers, cm⁻¹: 13, 40, 66, 90, 100, 150, 184, 199, 233, 241, 274, 309, 343, 422, 486, 492, 501, 520, 532, 590, 599, 622, 636, 689, 712, 769, 812, 826, 876, 892, 904, 922, 934, 1003, 1009, 1025, 1034, 1047, 1097, 1111, 1128, 1165, 1188, 1197, 1213, 1240, 1246, 1271, 1323, 1328, 1330, 1344, 1378, 1412, 1413, 1433, 1437, 1483, 1486, 1494, 1495, 1507, 1518, 1614, 1634, 3020, 3033, 3048, 3049, 3082, 3097, 3107, 3122, 3134, 3152, 3188, 3852, 3897
Zero-point energy: 6.160 eV
Entropy at 298.15 K (vibrations below 60 cm^-1 counted as 60): 495.4 J/(mol K)
Rotational constants (GHz): 1.185, 0.319, 0.271

CCOc1nncc2cccc(N)c12, C10H11N3O:

25
CCOc1nncc2cccc(N)c12 C10H11N3O
C -1.996 1.409 -3.045
C -0.599 1.404 -2.478
O -0.651 0.632 -1.265
C 0.502 0.505 -0.577
N 1.566 1.067 -1.072
N 2.764 0.953 -0.420
C 2.811 0.264 0.682
C 1.695 -0.385 1.288
C 1.824 -1.121 2.475
C 0.703 -1.723 3.003
C -0.539 -1.597 2.380
C -0.703 -0.866 1.207
N -1.960 -0.714 0.668
C 0.451 -0.255 0.639
H -2.013 1.987 -3.968
H -2.328 0.397 -3.271
H -2.697 1.860 -2.345
H 0.122 0.949 -3.155
H -0.245 2.405 -2.241
H 3.784 0.199 1.153
H 2.790 -1.207 2.951
H 0.776 -2.301 3.914
H -1.409 -2.068 2.821
H -2.639 -1.401 0.940
H -2.009 -0.394 -0.282

Vibrational wavenumbers, cm⁻¹: 50, 96, 115, 131, 158, 243, 256, 287, 309, 324, 385, 412, 461, 465, 501, 526, 528, 556, 590, 659, 678, 725, 777, 809, 818, 823, 847, 879, 915, 933, 987, 1033, 1046, 1069, 1107, 1142, 1158, 1183, 1187, 1207, 1262, 1300, 1322, 1364, 1375, 1393, 1415, 1434, 1451, 1488, 1497, 1507, 1522, 1533, 1600, 1632, 1653, 1662, 3048, 3074, 3114, 3132, 3138, 3171, 3174, 3192, 3207, 3590, 3712
Zero-point energy: 5.476 eV
Entropy at 298.15 K (vibrations below 60 cm^-1 counted as 60): 447.5 J/(mol K)
Rotational constants (GHz): 1.154, 0.583, 0.389

CCOc1nncc2occc12, C8H8N2O2:

20
CCOc1nncc2occc12 C8H8N2O2
C 2.180 1.637 -2.233
C 1.903 1.213 -0.814
O 0.644 0.519 -0.828
C 0.208 0.051 0.347
N 0.924 0.232 1.436
N 0.497 -0.238 2.631
C -0.646 -0.889 2.730
C -1.425 -1.096 1.591
O -2.614 -1.739 1.497
C -2.964 -1.674 0.173
C -2.044 -1.016 -0.571
C -1.023 -0.631 0.360
H 3.129 2.169 -2.277
H 2.239 0.772 -2.890
H 1.396 2.298 -2.598
H 1.830 2.061 -0.136
H 2.670 0.544 -0.426
H -0.926 -1.239 3.712
H -3.896 -2.145 -0.076
H -2.083 -0.829 -1.628

Vibrational wavenumbers, cm⁻¹: 64, 100, 132, 174, 222, 261, 291, 315, 339, 482, 550, 573, 606, 654, 664, 739, 764, 803, 818, 862, 884, 899, 908, 930, 1032, 1064, 1083, 1123, 1146, 1174, 1187, 1242, 1264, 1303, 1324, 1384, 1401, 1424, 1435, 1491, 1495, 1507, 1529, 1554, 1628, 1638, 3051, 3068, 3110, 3133, 3140, 3214, 3274, 3294
Zero-point energy: 4.200 eV
Entropy at 298.15 K (vibrations below 60 cm^-1 counted as 60): 408.8 J/(mol K)
Rotational constants (GHz): 1.904, 0.672, 0.500